## Calculated bond strengths of COC1CCCCC1SC (gas phase, 298.15 K, from a machine-learned potential, ±2 kJ/mol)

bond,radicals formed,bond dissociation enthalpy (kJ/mol)
C-O,[CH3] (methyl radical) + CSC1CCCCC1[O],345
C-O,C[O] (methoxy radical) + CSC1[CH]CCCC1,360
C-S,COC1[CH]CCCC1 + C[S],304
C-S,COC1CCCCC1[S] + [CH3] (methyl radical),308
C-H,[CH2]OC1CCCCC1SC + [H] (hydrogen atom),399
C-H,CO[C]1CCCCC1SC + [H] (hydrogen atom),402
C-H,COC1[CH]CCCC1SC + [H] (hydrogen atom),416
C-H,COC1C[CH]CCC1SC + [H] (hydrogen atom),415
C-H,COC1CC[CH]CC1SC + [H] (hydrogen atom),415
C-H,COC1CCC[CH]C1SC + [H] (hydrogen atom),412
C-H,COC1CCCC[C]1SC + [H] (hydrogen atom),388
C-H,[CH2]SC1CCCCC1OC + [H] (hydrogen atom),393